Calculated geometry (isolated molecules, Å, at the energy minimum)

OCc1cc(CCl)on1, C5H6ClNO2:

Rotational constants (GHz): 3.320, 0.658, 0.606

15
C5H6ClNO2
H -2.2644 -1.2051 -1.3927
C -0.5045 -0.1509 -0.8341
O -0.6832 -2.4124 -1.6535
C 1.0533 1.4002 2.0810
H 0.9529 2.4798 2.1259
H -1.2314 -0.7134 -2.7389
C 0.4536 0.8667 0.8403
C -1.2320 -1.1078 -1.7220
N -0.0069 0.9527 -1.3326
O 0.5996 1.6123 -0.2701
H 0.2108 -2.3777 -2.0006
C -0.2364 -0.2637 0.5577
H -0.5049 -1.0632 1.2234
Cl 2.8038 1.0364 2.1668
H 0.5895 0.9462 2.9494

OB(O)[C@@H]1C[C@H]1c1ccco1, C7H9BO3:

Rotational constants (GHz): 2.876, 0.534, 0.524

20
C7H9BO3
B 1.5874 2.0884 0.3945
O 0.8362 3.2168 0.2418
H 0.0751 1.8129 -1.9396
H 0.3826 0.0276 -2.2193
C -1.9751 -1.3204 0.7324
C -1.9336 -2.7482 0.6095
H 1.2347 3.9698 0.6827
O 2.7460 2.1905 1.1160
C -0.8547 -3.0268 -0.1574
H -2.6143 -3.4643 1.0337
O -0.2194 -1.8767 -0.5242
C -0.4267 0.5109 -0.2310
H -2.6936 -0.7276 1.2699
H 3.2186 1.3616 1.1854
H 1.6736 -0.1281 -0.1467
C 1.0803 0.7722 -0.2469
C -0.9173 -0.8436 0.0269
C 0.2549 0.8364 -1.5165
H -0.4191 -3.9383 -0.5205
H -1.0356 1.2869 0.2093

c1[nH]nc2c1CCOCC2, C7H10N2O:

Rotational constants (GHz): 2.608, 1.187, 0.869

20
C7H10N2O
H -1.1259 1.7888 -1.0346
C 1.0380 0.0593 0.1659
C -1.2616 1.2523 -0.0927
H -0.5842 -2.1102 -0.0942
H 1.1005 -0.3647 -1.9311
H -3.0307 0.2164 -0.7281
H -2.1080 -0.6369 0.5208
O -1.4556 -0.8020 -1.4306
C -2.0259 -0.0305 -0.3883
N 1.6410 1.1786 1.9479
C 0.9601 -0.8909 -0.9841
H 2.9853 -0.2971 1.2126
H 2.1214 1.5278 2.7547
N 0.4284 1.6736 1.6444
C 2.0415 0.2072 1.0964
H -1.8562 1.8855 0.5661
H -0.3161 -2.4014 -1.8224
H 1.7613 -1.6285 -0.9047
C -0.3705 -1.6293 -1.0557
C 0.0570 1.0021 0.5577

C[C@@]12Sc3[nH]nnc3C[C@@H]1CCN[C@@H]2O, C9H14N4OS:

Rotational constants (GHz): 1.065, 0.439, 0.394

29
C9H14N4OS
N 0.1593 -2.4900 -0.4267
H 1.6689 1.8712 -0.5258
H 1.5424 1.0075 -2.0644
H -0.7168 0.1920 -1.8143
O 2.4001 -1.9528 -0.6062
N 0.1662 1.8428 3.0567
N -1.2362 2.9291 1.8773
C -0.6708 0.2357 -0.7188
S 1.0995 -0.1839 1.4389
H 2.7854 0.5490 -0.8860
H -1.4019 -2.1751 -1.8395
H 0.4191 -3.3900 -0.8106
C 1.7612 0.8959 -0.9998
H -1.5779 -0.8634 0.9053
H -0.5986 2.3875 -0.9581
H 2.3631 -2.2992 0.2920
H -2.1583 1.7713 -0.4565
C -1.2327 -2.1883 -0.7524
H -1.8555 -2.9756 -0.3309
H -2.6386 -0.5922 -0.4779
C 1.1025 -1.5149 -0.9220
C -0.7343 1.9217 1.1080
H 1.0911 -1.4217 -2.0184
C -1.0838 1.6539 -0.3108
H 0.6926 1.6328 3.8858
N -0.6970 2.8806 3.0583
C -1.6157 -0.8341 -0.1846
C 0.1710 1.2152 1.8595
C 0.7959 -0.1050 -0.3782

C[C@@]12Sc3[nH]nnc3C[C@H]1CCN[C@@H]2O, C9H14N4OS:

Rotational constants (GHz): 1.189, 0.413, 0.354

29
C9H14N4OS
C -1.4697 1.0793 0.9159
C -0.5823 0.7805 -1.8120
H -0.5018 -0.9411 2.5247
H 0.0667 1.0942 -2.6364
C 0.1966 -0.5902 1.7641
S 1.1257 -1.2480 -1.3724
C 1.1364 -1.6813 1.4030
N 1.7429 -2.5388 2.2718
C 0.3048 0.2500 -0.6634
H -1.0589 -1.0393 -2.3622
C 1.3895 1.2650 -0.3221
C -0.5898 -0.1159 0.5409
H 1.9183 1.5638 -1.2261
H 0.9532 2.1552 0.1249
H -0.8500 1.8726 1.3382
N 2.4962 -3.3649 1.6093
H -1.2436 -0.9286 0.2135
H 2.1153 0.8357 0.3671
H -2.7571 2.5362 -0.0059
C 1.5453 -1.9985 0.1327
O -1.5098 -0.1921 -2.2801
H 0.7410 0.2494 2.2047
H -2.1669 0.7657 1.6949
H -1.7728 2.3608 -2.1287
H -2.9862 0.8846 -0.5949
H 2.9009 -3.5655 -0.3817
N 2.3888 -3.0402 0.3042
C -2.2392 1.6175 -0.2762
N -1.2932 1.9340 -1.3480